# Conformers of CC(C)(C)[C@@H](O)[C@@H]1CO[C@H](OCc2ccccc2)O1 (computed, gas phase, atoms numbered as in the SMILES, hydrogens last, ±0.1 kcal/mol)

| conformer | shape | energy above the lowest (kcal/mol) |
| --- | --- | --- |
| 1 | C1-C2-C5-O6 58°; C2-C5-O6-H30 170°; C2-C5-C7-C8 -76°; O9-C10-O11-C12 58°; C10-O11-C12-C13 -89°; hydrogen bond O6-H···O11 1.99 Å | 0.00 |
| 2 | C1-C2-C5-O6 176°; C2-C5-O6-H30 170°; C2-C5-C7-C8 -78°; O9-C10-O11-C12 62°; C10-O11-C12-C13 66°; hydrogen bond O6-H···O11 2.00 Å | 0.03 |
| 3 | C1-C2-C5-O6 55°; C2-C5-O6-H30 164°; C2-C5-C7-C8 -82°; O9-C10-O11-C12 171°; C10-O11-C12-C13 -71°; hydrogen bond O6-H···O11 1.93 Å | 1.16 |
| 4 | C1-C2-C5-O6 -55°; C2-C5-O6-H30 -174°; C2-C5-C7-C8 -71°; O9-C10-O11-C12 -57°; C10-O11-C12-C13 -91° | 1.19 |
| 5 | C1-C2-C5-O6 -55°; C2-C5-O6-H30 -173°; C2-C5-C7-C8 -74°; O9-C10-O11-C12 176°; C10-O11-C12-C13 97° | 1.30 |